Effects of one substituent (computed, gas phase, 298.15 K, from a machine-learned potential, ±2 kJ/mol)

Addition of acetylene to the azide with C#C

| substituent | molecule | product | reaction enthalpy (kJ/mol) |
| --- | --- | --- | --- |
| 4-(trifluoromethyl)phenyl | CC(N=[N+]=[N-])c1ccc(C(F)(F)F)cc1 | CC(c1ccc(C(F)(F)F)cc1)n1ccnn1 | -272.8 |
| cyanomethyl | CC(CC#N)N=[N+]=[N-] | CC(CC#N)n1ccnn1 | -273.6 |
| propynyl | CC#CC(C)N=[N+]=[N-] | CC#CC(C)n1ccnn1 | -273.6 |
| mercapto | CC(S)N=[N+]=[N-] | CC(S)n1ccnn1 | -269.3 |
| 4-methylphenyl | Cc1ccc(C(C)N=[N+]=[N-])cc1 | Cc1ccc(C(C)n2ccnn2)cc1 | -273.0 |
| methylsulfonyl | CC(N=[N+]=[N-])S(C)(=O)=O | CC(n1ccnn1)S(C)(=O)=O | -273.7 |
| isopropyl | CC(C)C(C)N=[N+]=[N-] | CC(C)C(C)n1ccnn1 | -276.2 |
| 4-pyridyl | CC(N=[N+]=[N-])c1ccncc1 | CC(c1ccncc1)n1ccnn1 | -272.8 |
| phenoxy | CC(N=[N+]=[N-])Oc1ccccc1 | CC(Oc1ccccc1)n1ccnn1 | -271.9 |
| methoxy | COC(C)N=[N+]=[N-] | COC(C)n1ccnn1 | -272.7 |
| isopropenyl | C=C(C)C(C)N=[N+]=[N-] | C=C(C)C(C)n1ccnn1 | -273.9 |
| 2-oxopropyl | CC(=O)CC(C)N=[N+]=[N-] | CC(=O)CC(C)n1ccnn1 | -279.7 |

Deprotonation enthalpy

| substituent | molecule | product | deprotonation enthalpy (kJ/mol) |
| --- | --- | --- | --- |
| methoxycarbonyl | COC(=O)CC(=O)NCS(C)(=O)=O | COC(=O)CC(=O)[N-]CS(C)(=O)=O | 1413.5 |
| cyano | CS(=O)(=O)CNC(=O)CC#N | CS(=O)(=O)C[N-]C(=O)CC#N | 1382.6 |
| bromo | CS(=O)(=O)CNC(=O)CBr | CS(=O)(=O)C[N-]C(=O)CBr | 1402.0 |
| phenyl | CS(=O)(=O)CNC(=O)Cc1ccccc1 | CS(=O)(=O)C[N-]C(=O)Cc1ccccc1 | 1420.2 |
| vinyl | C=CCC(=O)NCS(C)(=O)=O | C=CCC(=O)[N-]CS(C)(=O)=O | 1422.1 |
| ethyl | CCCC(=O)NCS(C)(=O)=O | CCCC(=O)[N-]CS(C)(=O)=O | 1431.0 |
| chloro | CS(=O)(=O)CNC(=O)CCl | CS(=O)(=O)C[N-]C(=O)CCl | 1412.3 |
| methylthio | CSCC(=O)NCS(C)(=O)=O | CSCC(=O)[N-]CS(C)(=O)=O | 1416.3 |
| isopropyl | CC(C)CC(=O)NCS(C)(=O)=O | CC(C)CC(=O)[N-]CS(C)(=O)=O | 1428.9 |
| carbamoyl | CS(=O)(=O)CNC(=O)CC(N)=O | CS(=O)(=O)C[N-]C(=O)CC(N)=O | 1387.6 |
| mercapto | CS(=O)(=O)CNC(=O)CS | CS(=O)(=O)C[N-]C(=O)CS | 1405.8 |
| acetoxy | CC(=O)OCC(=O)NCS(C)(=O)=O | CC(=O)OCC(=O)[N-]CS(C)(=O)=O | 1405.4 |

Proton affinity

| substituent | molecule | product | proton affinity (kJ/mol) |
| --- | --- | --- | --- |
| isopropyl | C=Cc1cc(C(C)C)ccn1 | C=Cc1cc(C(C)C)cc[nH+]1 | 963.0 |
| methoxycarbonyl | C=Cc1cc(C(=O)OC)ccn1 | C=Cc1cc(C(=O)OC)cc[nH+]1 | 936.5 |
| carbamoyl | C=Cc1cc(C(N)=O)ccn1 | C=Cc1cc(C(N)=O)cc[nH+]1 | 932.9 |
| fluoro | C=Cc1cc(F)ccn1 | C=Cc1cc(F)cc[nH+]1 | 926.9 |
| methoxy | C=Cc1cc(OC)ccn1 | C=Cc1cc(OC)cc[nH+]1 | 969.4 |
| bromo | C=Cc1cc(Br)ccn1 | C=Cc1cc(Br)cc[nH+]1 | 929.5 |
| hydroxy | C=Cc1cc(O)ccn1 | C=Cc1cc(O)cc[nH+]1 | 955.9 |
| nitro | C=Cc1cc([N+](=O)[O-])ccn1 | C=Cc1cc([N+](=O)[O-])cc[nH+]1 | 891.8 |
| trifluoromethyl | C=Cc1cc(C(F)(F)F)ccn1 | C=Cc1cc(C(F)(F)F)cc[nH+]1 | 908.8 |
| acetyl | C=Cc1cc(C(C)=O)ccn1 | C=Cc1cc(C(C)=O)cc[nH+]1 | 929.5 |
| acetamido | C=Cc1cc(NC(C)=O)ccn1 | C=Cc1cc(NC(C)=O)cc[nH+]1 | 972.5 |
| cyano | C=Cc1cc(C#N)ccn1 | C=Cc1cc(C#N)cc[nH+]1 | 895.6 |